Computed enthalpies of isomers (gas phase, 298.15 K)

C6H9NO2 (±0.8 kJ/mol)

isomer,ΔH relative to the lowest isomer listed (kJ/mol)
C/N=C/C=C/C(=O)OC,0.0
C/N=C/C=C\C(=O)OC,5.6
C/N=C\C=C\C(=O)OC,16.1
C/N=C\C=C/C(=O)OC,28.5

C6H10N2O2S (±0.9 kJ/mol)

isomer,ΔH relative to the lowest isomer listed (kJ/mol)
CC(=O)C[C@](N)(C#N)[S@@](C)=O,0.0
CC(=O)C[C@](N)(C#N)[S@](C)=O,2.9

C7H10N2O (±1.9 kJ/mol)

isomer,ΔH relative to the lowest isomer listed (kJ/mol)
CC(C)c1c[nH]c(C=O)n1,0.0
CC(C)c1nc(C=O)c[nH]1,2.2
OCc1c[nH]c(C2CC2)n1,93.5
OCc1nc(C2CC2)c[nH]1,95.8